# Deprotonation enthalpies, computed (gas phase, 298.15 K, ±0.5 kcal/mol)

## COC(=O)C1CCCC(C=O)C1

ion formed	atom	deprotonation enthalpy (kcal/mol)
COC(=O)C1CCC[C-](C=O)C1	C	358.7
COC(=O)[C-]1CCCC(C=O)C1	C	365.0

## NCC(Cc1cccs1)=NO

ion formed	atom	deprotonation enthalpy (kcal/mol)
NCC(Cc1cccs1)=N[O-]	O	355.4
[NH-]CC(Cc1cccs1)=NO	N	383.9